Computed conformers (gas phase, atoms numbered as in the SMILES, hydrogens last, from a machine-learned potential, ±0.4 kJ/mol)

**O=C(/C=C\CC1CC1)CBr**

| conformer | shape | ΔE (kJ/mol) |
| --- | --- | --- |
| 1 | O1-C2-C3-C4 13°; C3-C4-C5-C6 -108°; C4-C5-C6-C7 155°; O1-C2-C9-Br10 -120° | 0.0 |
| 2 | O1-C2-C3-C4 11°; C3-C4-C5-C6 -106°; C4-C5-C6-C7 83°; O1-C2-C9-Br10 114° | 0.1 |
| 3 | O1-C2-C3-C4 18°; C3-C4-C5-C6 -99°; C4-C5-C6-C7 -80°; O1-C2-C9-Br10 -121° | 1.1 |
| 4 | O1-C2-C3-C4 -15°; C3-C4-C5-C6 95°; C4-C5-C6-C7 150°; O1-C2-C9-Br10 -113° | 1.3 |

**O=C(/C=C/O)OCF**

| conformer | shape | ΔE (kJ/mol) |
| --- | --- | --- |
| 1 | O1-C2-C3-C4 0°; C3-C4-O5-H11 -1°; O1-C2-O6-C7 -3°; C2-O6-C7-F8 -85° | 0.0 |
| 2 | O1-C2-C3-C4 -180°; C3-C4-O5-H11 -1°; O1-C2-O6-C7 4°; C2-O6-C7-F8 84° | 1.3 |
| 3 | O1-C2-C3-C4 0°; C3-C4-O5-H11 180°; O1-C2-O6-C7 4°; C2-O6-C7-F8 86° | 2.9 |
| 4 | O1-C2-C3-C4 177°; C3-C4-O5-H11 179°; O1-C2-O6-C7 -6°; C2-O6-C7-F8 -85° | 5.4 |
| 5 | O1-C2-C3-C4 0°; C3-C4-O5-H11 0°; O1-C2-O6-C7 0°; C2-O6-C7-F8 -180° | 6.4 |

**O=C(/C=C\O)OCF**

| conformer | shape | ΔE (kJ/mol) |
| --- | --- | --- |
| 1 | O1-C2-C3-C4 0°; C3-C4-O5-H11 0°; O1-C2-O6-C7 -4°; C2-O6-C7-F8 -85°; hydrogen bond O5-H···O1 1.77 Å | 0.0 |
| 2 | O1-C2-C3-C4 0°; C3-C4-O5-H11 0°; O1-C2-O6-C7 0°; C2-O6-C7-F8 179°; hydrogen bond O5-H···O1 1.77 Å | 6.4 |
| 3 | O1-C2-C3-C4 180°; C3-C4-O5-H11 0°; O1-C2-O6-C7 0°; C2-O6-C7-F8 180° | 21.9 |

**C=CC[C@H]1C(=O)NC(=O)[C@H]1c1ccccc1**

| conformer | shape | ΔE (kJ/mol) |
| --- | --- | --- |
| 1 | C1-C2-C3-C4 117°; C2-C3-C4-C5 169°; C8-C10-C11-C12 -122° | 0.0 |
| 2 | C1-C2-C3-C4 -3°; C2-C3-C4-C5 166°; C8-C10-C11-C12 -133° | 1.9 |
| 3 | C1-C2-C3-C4 -113°; C2-C3-C4-C5 174°; C8-C10-C11-C12 -121° | 2.1 |
| 4 | C1-C2-C3-C4 -120°; C2-C3-C4-C5 -52°; C8-C10-C11-C12 -170° | 4.1 |
| 5 | C1-C2-C3-C4 119°; C2-C3-C4-C5 73°; C8-C10-C11-C12 51° | 4.8 |